# Calculated weakest bonds of unstable molecules (isolated molecules, 298.15 K, from a machine-learned potential, ±0.5 kcal/mol)

molecule: weakest bond; bond dissociation enthalpy (kcal/mol)
- CC(O[N+](=O)[O-])C(=O)O: N-O; 41.3
- NC(=O)COO: O-O; 43.5
- COOCCc1ccccc1: O-O; 38.3
- C#CCC(=O)CO[N+](=O)[O-]: N-O; 40.4
- CNC(=O)CO[N+](=O)[O-]: N-O; 38.7